Geometry (computed, gas phase, Å, at the energy minimum)

49
C17H25FN4O2
H 0.5657 -3.7915 -2.0229
H -2.9087 -2.1107 -0.2933
H 2.1681 -1.7069 -0.4725
N 0.0829 -4.6082 1.8913
H -1.8391 1.6187 0.5073
C 1.4028 -4.2939 -0.0999
N -0.7724 -4.2469 2.8217
H -2.4909 -0.4016 -0.3006
C -0.8312 3.3609 1.2928
H 3.5475 2.9624 2.0459
H 1.2369 -5.3573 -0.2656
C -2.5243 -1.3001 -0.9130
H 1.7533 3.0881 -1.3111
H -0.2719 0.6516 -1.7101
H 0.7700 -0.2276 0.8628
C 0.4443 2.5299 1.1785
C -2.3155 3.1847 -0.8870
H 2.3708 -4.2069 0.4018
C -1.0931 -2.2274 1.7855
C 0.0370 -1.6023 -0.4133
O 1.6653 3.1999 1.4415
H -1.9012 4.1200 -1.2616
N -1.3532 -3.0555 2.7961
H 1.4223 -1.4456 -2.0493
C -1.1507 -1.6552 -1.4179
C -1.3881 2.5312 0.1124
H 0.4830 4.2433 -0.9373
H 2.3730 1.7512 2.6998
O -0.9626 -1.9578 -2.5731
C 1.4090 -3.5006 -1.3978
C -0.2408 -2.5516 0.7387
N 0.0522 -0.2422 0.1452
H -3.1832 -1.1636 -1.7647
H 2.3137 -3.7263 -1.9613
F 2.9913 1.4604 0.8306
C 2.6660 2.3629 1.8429
C 0.6736 3.2188 -1.2513
H -3.2793 3.4066 -0.4285
C 1.3357 -2.0034 -1.1194
H -2.4988 2.5315 -1.7419
H -1.3619 3.3429 2.2417
H 0.2543 3.0857 -2.2495
H -1.5843 -1.2660 1.8314
C 0.0792 2.2002 -0.2915
H -0.6446 4.3926 0.9977
H 1.3980 0.7561 -1.1726
C 0.3671 -3.7948 0.8596
C 0.3597 0.8043 -0.8289
H 0.3730 1.6399 1.8108

Structure: CC(=O)[C@]1(NC[C@@]2(C)[C@H](C)C[C@@H]2OCF)CCCc2nnncc21

49
C17H25FN4O2
C -0.8019 -1.6959 -1.3520
C 2.4666 1.8508 0.0057
C -0.7691 -0.8753 -0.0669
N 3.8364 2.3338 2.2359
C -0.6026 1.7889 1.1575
N 0.4484 -0.0822 0.0458
H -2.0257 -3.2914 -2.1557
H 0.2209 3.3729 -0.0188
C -0.6274 2.6889 -0.0465
C 1.8875 1.4429 1.2009
O -0.9413 0.5029 -2.6941
C -2.1772 -2.4298 -1.5017
N 4.2891 2.7478 1.0728
C 0.0976 0.8215 -3.5255
H -3.1453 -0.4797 -1.7013
H 0.5979 -3.1753 -0.6152
C -2.9706 -2.8523 -0.2836
H 1.3262 -1.9526 -1.6746
C 2.2870 1.2055 3.6959
H -2.4365 -3.6003 0.3035
H 1.9946 1.6481 -0.9457
C 0.5443 0.7377 1.2574
H 2.9260 0.3461 3.9189
H -1.6215 -0.1913 -0.0390
H -3.1912 -2.0055 0.3657
H -0.8549 -1.3839 -3.5054
H -0.6045 -0.3849 2.6899
H 0.6427 0.2500 4.6978
C 0.4195 -0.0370 2.5734
C 2.6627 1.6856 2.3274
H 1.0697 -0.9158 2.5046
H -3.3281 -1.4285 -3.1934
H 0.3299 -3.2280 -2.3571
N 3.6344 2.4924 -0.0505
F 1.3139 0.4178 -2.9937
H 1.2591 -0.6883 0.0081
H 2.5474 1.9773 4.4184
C 0.4364 -2.5591 -1.5027
H -3.9213 -3.2889 -0.5900
H 0.1251 1.9032 -3.6217
C 0.8217 0.8070 3.7786
C -2.6851 -1.2355 -2.3382
H 0.0120 0.3241 -4.4939
O -1.4581 1.8411 2.0111
H -1.5504 3.2604 -0.0348
C -1.2257 -0.8818 -2.6057
H 0.1908 1.6942 3.8192
H -0.5534 2.0925 -0.9544
H -0.8959 -1.5700 0.7735

Structure: CC(=O)[C@]1(NC[C@@]2(C)[C@@H](C)C[C@H]2OCF)CCCc2nnncc21

20
C7H11NO
C 1.6744 3.1224 0.9801
H 0.9561 0.9983 -1.8536
N -1.2349 -1.1521 -0.4493
C -0.5946 -1.2689 0.8556
C -0.1030 0.0971 1.3038
C 1.3317 2.0095 0.6668
H -0.7658 -0.7194 -2.4176
H 1.7627 0.0163 0.2543
H -1.3303 -1.6627 1.5536
O -1.6123 -2.4921 -0.8205
H -2.5617 -2.4170 -0.9394
C 0.8859 0.6710 0.2853
H 1.9848 4.0992 1.2562
H -0.9496 0.7786 1.3995
H -0.5944 1.3730 -1.1068
H 0.2411 -1.9809 0.8037
C 0.2388 0.6687 -1.1025
H 0.5685 -1.4341 -1.5003
C -0.2666 -0.7213 -1.4510
H 0.3692 0.0147 2.2822

Structure: C#CC1CCN(O)CC1

18
C3H8N2O4S
C -1.3577 1.0672 -0.9643
O 2.0629 -0.4514 -0.4076
N -0.2978 0.0403 -0.8716
H 1.2643 -0.5068 2.3141
H -2.1948 0.5841 -1.4611
H -1.6600 1.2948 0.0547
O 1.0403 1.6151 0.5389
H 0.0014 -0.3959 -1.7314
H -0.8103 2.1373 -2.6104
H -0.2640 2.7572 -1.1912
N -1.0393 2.2891 -1.6390
H 1.7336 -2.1772 0.2578
O -0.7249 -2.6950 1.9041
C 0.2066 -2.1436 1.3927
H -0.4557 -0.2030 1.9963
C 0.4502 -0.6545 1.6026
O 1.1077 -2.8028 0.6601
S 0.9376 0.2449 0.1552

Structure: NCNS(=O)(=O)CC(=O)O

21
C5H12BrO2P
H -1.7771 -1.9869 0.0099
C -0.2828 2.7004 1.0406
C -1.3557 -1.5850 -0.9104
O 0.9603 -0.4852 -1.9013
O 0.9109 2.0704 -0.8440
C 1.1996 -2.3985 0.0730
H -0.4331 3.6593 0.5577
H 2.2303 -2.1062 0.2650
H -1.9715 -0.7568 -1.2569
H 0.7292 -2.7071 1.0060
H 1.1051 1.3472 -1.4657
C -0.1213 1.6123 -0.0017
H 1.1960 -3.2323 -0.6271
H -0.4898 -0.0286 1.3828
H -1.3503 -2.3578 -1.6775
H -1.0654 1.5257 -0.5541
P 0.3300 -1.0099 -0.6626
C 0.2368 0.2598 0.6210
Br -1.8452 2.3865 2.1499
H 0.5745 2.7445 1.7048
H 1.2196 0.3483 1.0907

Structure: CP(C)(=O)C[C@H](O)CBr

17
C6H8O3
C -0.6816 -1.0253 -1.6573
H 1.5489 -1.4053 0.0237
H -2.1716 0.9947 2.6045
H -0.6861 -0.1220 -3.3399
H 2.4768 0.9149 -0.9845
H -1.0445 0.3410 3.7958
O 0.9709 0.5449 -2.2995
C 0.4593 0.1162 0.9663
C 1.3272 -0.3438 -0.1257
O -1.2630 -0.7583 -2.9002
C -0.2702 0.5048 1.8445
H -0.8497 1.9935 3.2086
C -1.1307 0.9825 2.9213
O 2.5350 0.3617 -0.1939
H -1.3795 -0.8076 -0.8455
C 0.5648 -0.2094 -1.4434
H -0.4060 -2.0825 -1.5747

Structure: CC#C[C@H](O)C(=O)CO